# Electron affinities of radicals, computed (gas phase, 298.15 K, from a machine-learned potential, ±2 kJ/mol)

radical: anion, electron affinity (kJ/mol)
CCC1CCCC1([NH])C#CF: CCC1CCCC1([NH-])C#CF, 128
CSC1([CH]C(=O)Nc2ncon2)CC1: CSC1([CH-]C(=O)Nc2ncon2)CC1, 225
CSC1(CC(=O)[N]c2ncon2)CC1: CSC1(CC(=O)[N-]c2ncon2)CC1, 326
COCCC([O])c1ccncc1: COCCC([O-])c1ccncc1, 251
CC(C)C1([Si](C)(C)C)CC[N]C(CO)(C(=O)OCCN)C1: CC(C)C1([Si](C)(C)C)CC[N-]C(CO)(C(=O)OCCN)C1, 157
CC(C)C1([Si](C)(C)C)CCNC(C[O])(C(=O)OCCN)C1: CC(C)C1([Si](C)(C)C)CCNC(C[O-])(C(=O)OCCN)C1, 265
COC(=O)[C]1CC(CN)CCC1=O: COC(=O)[C-]1CC(CN)CCC1=O, 249
COC(=O)C1CC(C[NH])CCC1=O: COC(=O)C1CC(C[NH-])CCC1=O, 134
COC(=O)C1CC(CN)C[CH]C1=O: COC(=O)C1CC(CN)C[CH-]C1=O, 182